## Computed electron affinities of radicals (gas phase, 298.15 K, from a machine-learned potential, ±0.5 kcal/mol)

| radical | anion | electron affinity (kcal/mol) |
| --- | --- | --- |
| [CH2]C(=O)Cc1ccc(Cl)cc1 | [CH2-]C(=O)Cc1ccc(Cl)cc1 | 50.8 |
| CC(=O)[CH]c1ccc(Cl)cc1 | CC(=O)[CH-]c1ccc(Cl)cc1 | 52.3 |
| C=C[C](C=O)OC=Cc1ccc([N+](=O)[O-])cc1 | C=C[C-](C=O)OC=Cc1ccc([N+](=O)[O-])cc1 | 57.2 |
| O=C([CH]CCc1ccccc1)OO | O=C([CH-]CCc1ccccc1)OO | 51.8 |
| [O]OC(=O)CCCc1ccccc1 | O=C(CCCc1ccccc1)O[O-] | 59.7 |
| [CH2]C(=O)CNC(N)=O | [CH2-]C(=O)CNC(N)=O | 57.9 |
| CC(=O)[CH]NC(N)=O | CC(=O)[CH-]NC(N)=O | 41.2 |
| CC(=O)C[N]C(N)=O | CC(=O)C[N-]C(N)=O | 66.7 |
| CC(=O)CNC([NH])=O | CC(=O)CNC([NH-])=O | 66.6 |
| [CH2]C(=O)CCC=C=CC1CC1 | [CH2-]C(=O)CCC=C=CC1CC1 | 42.0 |
| CC(=O)[CH]CC=C=CC1CC1 | CC(=O)[CH-]CC=C=CC1CC1 | 43.7 |